Bonds broken and formed, calculated (gas phase, 298.15 K, bond dissociation enthalpies in kcal/mol, machine-learned potential, ±0.5 kcal/mol)

NC(CCl)CCl + F -> FCCl + NCCCl; broken C-C in NC(CCl)CCl 79.6, F-H in F 136.3; formed C-F in FCCl 109.7, C-H in NCCCl 89.6; ΔH 215.9 - 199.3 = 16.6 kcal/mol

NC(CS)CC1CC1 + F -> FCC1CC1 + NCCS; broken C-C in NC(CS)CC1CC1 79.1, F-H in F 136.3; formed C-F in FCC1CC1 110.3, C-H in NCCS 90.7; ΔH 215.4 - 201.0 = 14.4 kcal/mol